**Geometry of CC(C)c1cc(C(F)(F)F)on1, C7H8F3NO (computed, isolated molecules, Å, at the energy minimum)**

Rotational constants (GHz): 2.100, 0.477, 0.458

20
CC(C)c1cc(C(F)(F)F)on1
C -1.69 0.69 1.63
C -0.91 1.32 0.48
C 0.21 2.22 1.00
C -0.36 0.26 -0.43
C 0.58 -0.77 -0.13
C 0.71 -1.41 -1.30
C 1.53 -2.59 -1.70
F 0.77 -3.60 -2.14
F 2.23 -3.03 -0.66
F 2.39 -2.28 -2.68
O -0.06 -0.87 -2.25
N -0.74 0.21 -1.68
H -2.49 0.05 1.26
H -1.03 0.08 2.25
H -2.12 1.46 2.26
H -1.59 1.92 -0.13
H -0.20 3.01 1.62
H 0.76 2.67 0.18
H 0.91 1.65 1.61
H 1.07 -0.99 0.80